# Conformers (computed, gas phase, atoms numbered as in the SMILES, hydrogens last, ±0.4 kJ/mol)

## COC(=O)c1nnc(Br)cc1N

| conformer | shape | energy above the lowest (kJ/mol) |
| --- | --- | --- |
| 1 | C1-O2-C3-O4 0°; O2-C3-C5-N6 1°; C10-C11-N12-H17 2°; hydrogen bond N12-H···O4 1.92 Å | 0.0 |
| 2 | C1-O2-C3-O4 0°; O2-C3-C5-N6 -158°; C10-C11-N12-H17 164° | 20.3 |
| 3 | C1-O2-C3-O4 -165°; O2-C3-C5-N6 28°; C10-C11-N12-H17 163°; hydrogen bond N12-H···O4 1.95 Å | 27.7 |

## C=C[C@@H](O)/C=C/N

| conformer | shape | energy above the lowest (kJ/mol) |
| --- | --- | --- |
| 1 | C1-C2-C3-O4 -5°; C2-C3-O4-H12 166°; C2-C3-C5-C6 126°; C5-C6-N7-H15 150° | 0.0 |
| 2 | C1-C2-C3-O4 -144°; C2-C3-O4-H12 174°; C2-C3-C5-C6 122°; C5-C6-N7-H15 -150° | 2.2 |
| 3 | C1-C2-C3-O4 -4°; C2-C3-O4-H12 83°; C2-C3-C5-C6 -16°; C5-C6-N7-H15 20° | 2.3 |
| 4 | C1-C2-C3-O4 122°; C2-C3-O4-H12 163°; C2-C3-C5-C6 127°; C5-C6-N7-H15 150° | 2.4 |
| 5 | C1-C2-C3-O4 123°; C2-C3-O4-H12 163°; C2-C3-C5-C6 123°; C5-C6-N7-H15 -18° | 2.8 |

## C=C[C@@H](O)/C=C\N

| conformer | shape | energy above the lowest (kJ/mol) |
| --- | --- | --- |
| 1 | C1-C2-C3-O4 -2°; C2-C3-O4-H12 161°; C2-C3-C5-C6 -72°; C5-C6-N7-H15 16° | 0.0 |
| 2 | C1-C2-C3-O4 117°; C2-C3-O4-H12 -56°; C2-C3-C5-C6 -170°; C5-C6-N7-H15 159°; hydrogen bond N7-H···O4 2.13 Å | 0.2 |
| 3 | C1-C2-C3-O4 117°; C2-C3-O4-H12 78°; C2-C3-C5-C6 -177°; C5-C6-N7-H15 161°; hydrogen bond N7-H···O4 2.21 Å | 0.5 |
| 4 | C1-C2-C3-O4 -8°; C2-C3-O4-H12 -58°; C2-C3-C5-C6 -178°; C5-C6-N7-H15 160°; hydrogen bond N7-H···O4 2.17 Å | 2.0 |
| 5 | C1-C2-C3-O4 0°; C2-C3-O4-H12 99°; C2-C3-C5-C6 -26°; C5-C6-N7-H15 -19° | 6.3 |

## NC(=O)[C@@H]1CC[C@@](OCC(=O)N[C@@H]2SCOC[C@@H]2Cl)(C(F)F)N1

| conformer | shape | energy above the lowest (kJ/mol) |
| --- | --- | --- |
| 1 | H24-N1-C2-O3 171°; N1-C2-C4-C5 137°; C6-C7-O8-C9 -171°; C7-O8-C9-C10 151°; O8-C9-C10-O11 168°; N12 on C13 equatorial; Cl19 on C18 axial | 0.0 |
| 2 | H24-N1-C2-O3 10°; N1-C2-C4-C5 147°; C6-C7-O8-C9 -118°; C7-O8-C9-C10 74°; O8-C9-C10-O11 13°; N12 on C13 equatorial; Cl19 on C18 axial | 15.2 |
| 3 | H24-N1-C2-O3 -172°; N1-C2-C4-C5 151°; C6-C7-O8-C9 -171°; C7-O8-C9-C10 114°; O8-C9-C10-O11 -177°; N12 on C13 equatorial; Cl19 on C18 axial | 23.6 |
| 4 | H24-N1-C2-O3 -2°; N1-C2-C4-C5 114°; C6-C7-O8-C9 83°; C7-O8-C9-C10 -62°; O8-C9-C10-O11 105°; N12 on C13 equatorial; Cl19 on C18 axial | 24.8 |